Calculated tautomeric equilibria (isolated molecules, 298.15 K, from a machine-learned potential, ±1.7 kJ/mol):

{"tautomer_a": "N#Cc1cnc(O)nc1", "tautomer_b": "N#Cc1cnc(=O)[nH]c1", "delta_h_a_to_b_kj_per_mol": 12.9, "delta_g_a_to_b_kj_per_mol": 11.6}